Calculated acidities (isolated molecules, 298.15 K, from a machine-learned potential, ±0.03 eV)

**O=C(NCC(F)(F)F)OCCc1ccccc1**

ion formed: atom | deprotonation enthalpy (eV)
O=C([N-]CC(F)(F)F)OCCc1ccccc1: N | 15.012

**C#Cc1cnc(CO)cn1**

[C-]#Cc1cnc(CO)cn1: C | 15.652
C#Cc1cnc(C[O-])cn1: O | 15.691

**NC(=O)NOc1ccccc1**

NC(=O)[N-]Oc1ccccc1: N | 14.975
[NH-]C(=O)NOc1ccccc1: N | 15.319

**CC(=O)NCN(C)C(=O)CCN**

CC(=O)[N-]CN(C)C(=O)CCN: N | 15.180
CC(=O)NCN(C)C(=O)[CH-]CN: C | 15.782
[CH2-]C(=O)NCN(C)C(=O)CCN: C | 16.010

**CC(C)CC(=O)Nc1cccc(C(C)(C)C)c1**

CC(C)CC(=O)[N-]c1cccc(C(C)(C)C)c1: N | 15.055
CC(C)[CH-]C(=O)Nc1cccc(C(C)(C)C)c1: C | 15.846

**C#CCc1ccc(Cc2ccccc2)[nH]1**

C#CCc1ccc(Cc2ccccc2)[n-]1: N | 15.214
[C-]#CCc1ccc(Cc2ccccc2)[nH]1: C | 16.028

**Nc1cccc(C=Cc2ccco2)c1**

[NH-]c1cccc(C=Cc2ccco2)c1: N | 15.724